Reaction energies, computed (gas phase, 298.15 K, ±0.02 eV)

reaction	type	ΔH (eV)
CC(=O)O + NN=CO ⇌ CC(=O)OC=NN + O	reverse of the hydrolysis of the C(=O)-O bond	0.149
CC + NN=COC=O ⇌ CC(=O)OC=NN + C	reverse of the exchange of groups with methane	-0.459
CC(=O)OCNN ⇌ CC(=O)OC=NN + [H][H]	reverse of the hydrogenation of the C=N bond	0.778
NN=COC(=O)CCl + Cl ⇌ CC(=O)OC=NN + ClCl	reverse of the chlorination of a saturated carbon	0.960